# Conformers (calculated, isolated molecules, atoms numbered as in the SMILES, hydrogens last, machine-learned potential, ±0.4 kJ/mol)

## C=C[C@H](N/C=C/C1CCC1)B(O)O

conformer	shape	energy above the lowest (kJ/mol)
1	C1-C2-C3-N4 -146°; C2-C3-N4-C5 79°; C3-N4-C5-C6 -14°; C5-C6-C7-C8 127°; C2-C3-B11-O12 -33°; hydrogen bond N4-H···O13 2.27 Å	0.0
2	C1-C2-C3-N4 -137°; C2-C3-N4-C5 65°; C3-N4-C5-C6 -141°; C5-C6-C7-C8 -131°; C2-C3-B11-O12 -30°	11.4
3	C1-C2-C3-N4 -126°; C2-C3-N4-C5 166°; C3-N4-C5-C6 14°; C5-C6-C7-C8 -126°; C2-C3-B11-O12 -79°	13.4
4	C1-C2-C3-N4 -131°; C2-C3-N4-C5 55°; C3-N4-C5-C6 -147°; C5-C6-C7-C8 5°; C2-C3-B11-O12 86°	36.9
5	C1-C2-C3-N4 -122°; C2-C3-N4-C5 -76°; C3-N4-C5-C6 -142°; C5-C6-C7-C8 -15°; C2-C3-B11-O12 -159°	46.3

## C=C[C@H](N/C=C\C1CCC1)B(O)O

conformer	shape	energy above the lowest (kJ/mol)
1	C1-C2-C3-N4 -120°; C2-C3-N4-C5 -60°; C3-N4-C5-C6 143°; C5-C6-C7-C8 -150°; C2-C3-B11-O12 153°	0.0
2	C1-C2-C3-N4 -138°; C2-C3-N4-C5 -60°; C3-N4-C5-C6 143°; C5-C6-C7-C8 -149°; C2-C3-B11-O12 155°	0.1
3	C1-C2-C3-N4 -138°; C2-C3-N4-C5 65°; C3-N4-C5-C6 -148°; C5-C6-C7-C8 -82°; C2-C3-B11-O12 151°	1.1

## C#CCC(=C)/C=C/OC(F)(F)F

conformer	shape	energy above the lowest (kJ/mol)
1	C2-C3-C4-C5 0°; C3-C4-C6-C7 0°; C6-C7-O8-C9 -179°; C7-O8-C9-F10 -60°	0.0
2	C2-C3-C4-C5 115°; C3-C4-C6-C7 2°; C6-C7-O8-C9 -177°; C7-O8-C9-F10 -59°	0.8
3	C2-C3-C4-C5 0°; C3-C4-C6-C7 0°; C6-C7-O8-C9 0°; C7-O8-C9-F10 -180°	6.0
4	C2-C3-C4-C5 -115°; C3-C4-C6-C7 -1°; C6-C7-O8-C9 0°; C7-O8-C9-F10 -180°	7.0
5	C2-C3-C4-C5 2°; C3-C4-C6-C7 -139°; C6-C7-O8-C9 -167°; C7-O8-C9-F10 180°	9.2

## C#CCC(=C)/C=C\OC(F)(F)F

conformer	shape	energy above the lowest (kJ/mol)
1	C2-C3-C4-C5 0°; C3-C4-C6-C7 0°; C6-C7-O8-C9 180°; C7-O8-C9-F10 180°	0.0
2	C2-C3-C4-C5 115°; C3-C4-C6-C7 -11°; C6-C7-O8-C9 158°; C7-O8-C9-F10 -59°	2.4
3	C2-C3-C4-C5 1°; C3-C4-C6-C7 -169°; C6-C7-O8-C9 174°; C7-O8-C9-F10 -60°	6.2
4	C2-C3-C4-C5 -122°; C3-C4-C6-C7 161°; C6-C7-O8-C9 -169°; C7-O8-C9-F10 180°	6.2
5	C2-C3-C4-C5 2°; C3-C4-C6-C7 165°; C6-C7-O8-C9 -170°; C7-O8-C9-F10 179°	6.2

## Nc1ccc2c(c1)NC[C@H](C(=O)O[C@H]1CCSCO1)C2

conformer	shape	energy above the lowest (kJ/mol)
1	H21-N1-C2-C3 -27°; C9-C10-C11-O12 -7°; C10-C11-O13-C14 174°; C11-O13-C14-C15 158°; O13 on C14 equatorial	0.0
2	H21-N1-C2-C3 -28°; C9-C10-C11-O12 -83°; C10-C11-O13-C14 180°; C11-O13-C14-C15 158°; O13 on C14 equatorial	3.3
3	H21-N1-C2-C3 -28°; C9-C10-C11-O12 -8°; C10-C11-O13-C14 177°; C11-O13-C14-C15 85°; O13 on C14 equatorial	4.6
4	H21-N1-C2-C3 -27°; C9-C10-C11-O12 124°; C10-C11-O13-C14 -179°; C11-O13-C14-C15 86°; O13 on C14 equatorial	11.1
5	H21-N1-C2-C3 -156°; C9-C10-C11-O12 1°; C10-C11-O13-C14 178°; C11-O13-C14-C15 85°	12.7

## CCOc1nc(O)c(C(F)(F)CO)o1

conformer	shape	energy above the lowest (kJ/mol)
1	C1-C2-O3-C4 -81°; C2-O3-C4-N5 -3°; N5-C6-O7-H20 -1°; C6-C8-C9-F10 126°; C8-C9-C12-O13 63°	0.0
2	C1-C2-O3-C4 179°; C2-O3-C4-N5 0°; N5-C6-O7-H20 -180°; C6-C8-C9-F10 -113°; C8-C9-C12-O13 177°	4.9
3	C1-C2-O3-C4 -179°; C2-O3-C4-N5 179°; N5-C6-O7-H20 0°; C6-C8-C9-F10 126°; C8-C9-C12-O13 63°	5.6
4	C1-C2-O3-C4 180°; C2-O3-C4-N5 1°; N5-C6-O7-H20 -179°; C6-C8-C9-F10 -110°; C8-C9-C12-O13 -179°	8.0